Conformers (computed, isolated molecules, atoms numbered as in the SMILES, hydrogens last, machine-learned potential, ±0.004 eV)

**CO/C=C/C(=O)Cc1ccccc1**

conformer: shape | relative energy (eV)
1: C1-O2-C3-C4 0°; C3-C4-C5-O6 -3°; C4-C5-C7-C8 64°; C5-C7-C8-C9 -115° | 0.000
2: C1-O2-C3-C4 0°; C3-C4-C5-O6 1°; C4-C5-C7-C8 -62°; C5-C7-C8-C9 118° | 0.000
3: C1-O2-C3-C4 0°; C3-C4-C5-O6 -177°; C4-C5-C7-C8 -79°; C5-C7-C8-C9 129° | 0.015
4: C1-O2-C3-C4 0°; C3-C4-C5-O6 -180°; C4-C5-C7-C8 180°; C5-C7-C8-C9 -90° | 0.073
5: C1-O2-C3-C4 178°; C3-C4-C5-O6 -2°; C4-C5-C7-C8 66°; C5-C7-C8-C9 -114° | 0.089

**COCC(=O)/C=C/B(O)O**

1: C1-O2-C3-C4 71°; O2-C3-C4-O5 -152°; C3-C4-C6-C7 -176°; C6-C7-B8-O9 180°; C7-B8-O9-H18 0° | 0.000
2: C1-O2-C3-C4 66°; O2-C3-C4-O5 -132°; C3-C4-C6-C7 6°; C6-C7-B8-O9 3°; C7-B8-O9-H18 180° | 0.128
3: C1-O2-C3-C4 -75°; O2-C3-C4-O5 2°; C3-C4-C6-C7 0°; C6-C7-B8-O9 -1°; C7-B8-O9-H18 180° | 0.128
4: C1-O2-C3-C4 -178°; O2-C3-C4-O5 130°; C3-C4-C6-C7 -8°; C6-C7-B8-O9 179°; C7-B8-O9-H18 180° | 0.159

**COCC(=O)/C=C/C(=O)OC**

1: C1-O2-C3-C4 180°; O2-C3-C4-O5 -170°; C3-C4-C6-C7 179°; C6-C7-C8-O9 1°; C7-C8-O10-C11 -180° | 0.000
2: C1-O2-C3-C4 72°; O2-C3-C4-O5 -153°; C3-C4-C6-C7 -176°; C6-C7-C8-O9 -2°; C7-C8-O10-C11 -180° | 0.002
3: C1-O2-C3-C4 67°; O2-C3-C4-O5 -136°; C3-C4-C6-C7 6°; C6-C7-C8-O9 2°; C7-C8-O10-C11 179° | 0.018
4: C1-O2-C3-C4 -75°; O2-C3-C4-O5 3°; C3-C4-C6-C7 180°; C6-C7-C8-O9 0°; C7-C8-O10-C11 -180° | 0.018
5: C1-O2-C3-C4 73°; O2-C3-C4-O5 -154°; C3-C4-C6-C7 -176°; C6-C7-C8-O9 -178°; C7-C8-O10-C11 -180° | 0.027

**COCC(=O)/C=C/C(F)(F)F**

1: C1-O2-C3-C4 180°; O2-C3-C4-O5 180°; C3-C4-C6-C7 -179°; C6-C7-C8-F9 0° | 0.000
2: C1-O2-C3-C4 73°; O2-C3-C4-O5 -151°; C3-C4-C6-C7 -177°; C6-C7-C8-F9 0° | 0.011
3: C1-O2-C3-C4 -68°; O2-C3-C4-O5 138°; C3-C4-C6-C7 -3°; C6-C7-C8-F9 120° | 0.029
4: C1-O2-C3-C4 75°; O2-C3-C4-O5 -3°; C3-C4-C6-C7 180°; C6-C7-C8-F9 0° | 0.043
5: C1-O2-C3-C4 175°; O2-C3-C4-O5 -139°; C3-C4-C6-C7 6°; C6-C7-C8-F9 3° | 0.058

**COCC(=O)/C=C\C(F)(F)F**

1: C1-O2-C3-C4 -172°; O2-C3-C4-O5 -169°; C3-C4-C6-C7 57°; C6-C7-C8-F9 12° | 0.000
2: C1-O2-C3-C4 -76°; O2-C3-C4-O5 155°; C3-C4-C6-C7 143°; C6-C7-C8-F9 -35° | 0.015
3: C1-O2-C3-C4 76°; O2-C3-C4-O5 -157°; C3-C4-C6-C7 -145°; C6-C7-C8-F9 -86° | 0.016
4: C1-O2-C3-C4 179°; O2-C3-C4-O5 173°; C3-C4-C6-C7 -146°; C6-C7-C8-F9 39° | 0.022
5: C1-O2-C3-C4 -79°; O2-C3-C4-O5 168°; C3-C4-C6-C7 -53°; C6-C7-C8-F9 -132° | 0.037

**COCC(=O)/C=C/CN**

1: C1-O2-C3-C4 180°; O2-C3-C4-O5 -180°; C3-C4-C6-C7 180°; C6-C7-C8-N9 0°; C7-C8-N9-H19 -59° | 0.000
2: C1-O2-C3-C4 -72°; O2-C3-C4-O5 151°; C3-C4-C6-C7 178°; C6-C7-C8-N9 0°; C7-C8-N9-H19 -59° | 0.004
3: C1-O2-C3-C4 179°; O2-C3-C4-O5 171°; C3-C4-C6-C7 180°; C6-C7-C8-N9 2°; C7-C8-N9-H19 -177° | 0.018
4: C1-O2-C3-C4 180°; O2-C3-C4-O5 177°; C3-C4-C6-C7 -180°; C6-C7-C8-N9 118°; C7-C8-N9-H19 62° | 0.025
5: C1-O2-C3-C4 -74°; O2-C3-C4-O5 3°; C3-C4-C6-C7 -176°; C6-C7-C8-N9 6°; C7-C8-N9-H19 -172° | 0.030